**Calculated vibrations (isolated molecules, harmonic)**

C=CCC(CC#N)(OC)OC, C8H13NO2:

Harmonic vibrations (cm^-1): 45, 77, 93, 117, 122, 140, 170, 194, 234, 279, 301, 329, 378, 380, 402, 444, 451, 553, 640, 677, 804, 856, 915, 951, 952, 960, 1010, 1021, 1066, 1110, 1132, 1167, 1185, 1186, 1196, 1227, 1235, 1273, 1305, 1329, 1348, 1357, 1462, 1466, 1471, 1480, 1490, 1508, 1512, 1521, 1526, 1694, 2302, 3029, 3031, 3060, 3089, 3100, 3102, 3110, 3139, 3143, 3150, 3152, 3159, 3238
Zero-point energy: 530 kJ/mol
Entropy at 298.15 K (vibrations below 60 cm^-1 counted as 60): 462.9 J/(mol K)
Rotational constants (GHz): 1.198, 1.115, 0.674

C=CCC(CC=O)(OC)OC, C8H14O3:

Harmonic vibrations (cm^-1): 35, 58, 75, 109, 118, 139, 152, 175, 212, 239, 300, 313, 337, 394, 398, 443, 489, 549, 616, 661, 782, 834, 878, 941, 947, 965, 990, 1016, 1064, 1091, 1105, 1138, 1172, 1185, 1186, 1197, 1223, 1228, 1262, 1301, 1329, 1343, 1349, 1427, 1462, 1462, 1469, 1478, 1489, 1507, 1511, 1520, 1528, 1696, 1776, 2944, 3025, 3029, 3052, 3062, 3096, 3097, 3100, 3141, 3145, 3146, 3148, 3160, 3240
Zero-point energy: 557 kJ/mol
Entropy at 298.15 K (vibrations below 60 cm^-1 counted as 60): 473.3 J/(mol K)
Rotational constants (GHz): 1.249, 1.011, 0.649

C=CCC(COC)(OC)OC, C8H16O3:

Harmonic vibrations (cm^-1): 49, 74, 85, 104, 120, 134, 149, 190, 199, 229, 246, 290, 318, 360, 363, 394, 421, 453, 556, 633, 684, 811, 878, 937, 941, 963, 987, 1021, 1043, 1093, 1114, 1136, 1174, 1183, 1184, 1187, 1199, 1206, 1227, 1239, 1250, 1281, 1322, 1332, 1354, 1430, 1457, 1467, 1475, 1482, 1486, 1500, 1505, 1508, 1510, 1518, 1526, 1533, 1694, 2993, 3011, 3025, 3026, 3048, 3054, 3057, 3095, 3096, 3120, 3140, 3141, 3142, 3144, 3156, 3234
Zero-point energy: 620 kJ/mol
Entropy at 298.15 K (vibrations below 60 cm^-1 counted as 60): 479.6 J/(mol K)
Rotational constants (GHz): 1.120, 1.047, 0.640

C=CCC(CP(C)C)(OC)OC, C9H19O2P:

Harmonic vibrations (cm^-1): 41, 65, 92, 104, 122, 127, 149, 173, 185, 204, 220, 226, 232, 243, 281, 292, 331, 370, 381, 408, 440, 554, 607, 651, 685, 721, 752, 788, 805, 834, 878, 903, 920, 938, 954, 968, 1006, 1020, 1030, 1094, 1125, 1133, 1181, 1184, 1193, 1224, 1226, 1236, 1288, 1316, 1322, 1327, 1332, 1352, 1458, 1460, 1465, 1467, 1471, 1476, 1478, 1482, 1491, 1504, 1509, 1520, 1526, 1694, 3019, 3022, 3024, 3031, 3049, 3049, 3089, 3097, 3098, 3103, 3109, 3110, 3125, 3131, 3140, 3140, 3142, 3160, 3235
Zero-point energy: 706 kJ/mol
Entropy at 298.15 K (vibrations below 60 cm^-1 counted as 60): 521.3 J/(mol K)
Rotational constants (GHz): 1.012, 0.615, 0.444

C=CCC(C[N+](=O)[O-])(OC)OC, C7H13NO4:

Harmonic vibrations (cm^-1): 46, 77, 82, 114, 134, 142, 157, 173, 204, 223, 274, 298, 314, 372, 402, 443, 484, 540, 562, 661, 693, 757, 830, 872, 927, 948, 954, 965, 1012, 1020, 1074, 1110, 1134, 1171, 1186, 1189, 1196, 1227, 1234, 1280, 1305, 1333, 1353, 1359, 1416, 1461, 1469, 1473, 1481, 1488, 1505, 1510, 1523, 1532, 1610, 1695, 3034, 3044, 3065, 3105, 3120, 3124, 3127, 3146, 3152, 3155, 3159, 3199, 3241
Zero-point energy: 542 kJ/mol
Entropy at 298.15 K (vibrations below 60 cm^-1 counted as 60): 476.3 J/(mol K)
Rotational constants (GHz): 1.051, 0.961, 0.576

C=CCC(Cc1ccc([N+](=O)[O-])cc1)(OC)OC, C13H17NO4:

Harmonic vibrations (cm^-1): 22, 36, 53, 66, 76, 100, 129, 134, 135, 168, 173, 187, 247, 255, 282, 299, 327, 356, 384, 402, 419, 426, 447, 482, 528, 552, 616, 643, 654, 672, 707, 756, 805, 822, 848, 852, 870, 881, 915, 939, 964, 986, 997, 1012, 1025, 1033, 1037, 1098, 1124, 1126, 1135, 1159, 1184, 1186, 1196, 1202, 1224, 1228, 1235, 1269, 1303, 1321, 1330, 1342, 1356, 1368, 1386, 1446, 1461, 1466, 1475, 1485, 1488, 1505, 1512, 1522, 1529, 1536, 1583, 1650, 1653, 1696, 3020, 3034, 3055, 3065, 3096, 3104, 3108, 3115, 3141, 3144, 3145, 3154, 3182, 3217, 3233, 3234, 3236
Zero-point energy: 752 kJ/mol
Entropy at 298.15 K (vibrations below 60 cm^-1 counted as 60): 573.6 J/(mol K)
Rotational constants (GHz): 0.848, 0.208, 0.184